**Computed bond lengths and angles (isolated molecules, atoms numbered as in the SMILES, hydrogens last)**

O=C[C@@H](O)CC(=O)O:

bond   length (Å)
O1=C2  1.206
C2-C3  1.521
C3-O4  1.408
C3-C5  1.520
C5-C6  1.502
C6=O7  1.209
C6-O8  1.338

angle     value (degrees)
O1-C2-C3  123.4
C2-C3-O4  110.9
C2-C3-C5  111.0
O4-C3-C5  113.5
C3-C5-C6  111.0
C5-C6-O7  124.8
C5-C6-O8  112.6
O7-C6-O8  122.6

O=C[C@@H](O)CCCO:

bond   length (Å)
O1=C2  1.208
C2-C3  1.507
C3-O4  1.408
C3-C5  1.526
C5-C6  1.527
C6-C7  1.523
C7-O8  1.413

angle     value (degrees)
O1-C2-C3  121.8
C2-C3-O4  109.0
C2-C3-C5  110.1
O4-C3-C5  112.0
C3-C5-C6  115.5
C5-C6-C7  116.4
C6-C7-O8  113.8

O=C[C@@H](O)CCCl:

bond    length (Å)
O1=C2   1.208
C2-C3   1.505
C3-O4   1.402
C3-C5   1.524
C5-C6   1.514
C6-Cl7  1.789

angle      value (degrees)
O1-C2-C3   121.8
C2-C3-O4   110.5
C2-C3-C5   110.1
O4-C3-C5   110.5
C3-C5-C6   112.1
C5-C6-Cl7  111.1

O=C[C@@H](O)C[N+](=O)[O-]:

bond   length (Å)
O1=C2  1.205
C2-C3  1.517
C3-O4  1.394
C3-C5  1.513
C5-N6  1.494
N6=O7  1.224
N6-O8  1.215

angle     value (degrees)
O1-C2-C3  120.4
C2-C3-O4  110.5
C2-C3-C5  113.8
O4-C3-C5  110.0
C3-C5-N6  110.6
C5-N6-O7  116.3
C5-N6-O8  117.9
O7-N6-O8  125.8

O=CC[C@@H](O)C(F)(F)F:

bond   length (Å)
O1=C2  1.210
C2-C3  1.501
C3-C4  1.520
C4-O5  1.403
C4-C6  1.516
C6-F7  1.334
C6-F8  1.342
C6-F9  1.328

angle     value (degrees)
O1-C2-C3  123.7
C2-C3-C4  111.6
C3-C4-O5  112.1
C3-C4-C6  110.7
O5-C4-C6  106.6
C4-C6-F7  112.1
C4-C6-F8  109.8
C4-C6-F9  111.7
F7-C6-F8  107.4
F7-C6-F9  107.9
F8-C6-F9  107.6

O=CC[C@@H](O)C(F)F:

bond   length (Å)
O1=C2  1.211
C2-C3  1.500
C3-C4  1.518
C4-O5  1.409
C4-C6  1.512
C6-F7  1.355
C6-F8  1.361

angle     value (degrees)
O1-C2-C3  123.8
C2-C3-C4  112.0
C3-C4-O5  112.3
C3-C4-C6  111.6
O5-C4-C6  106.0
C4-C6-F7  110.9
C4-C6-F8  109.1
F7-C6-F8  107.1